Geometry and vibrations of CC(=O)[C@H]1C[C@H]([N+](=O)[O-])CCC1=O, C8H11NO4 (computed, isolated molecules, Å, at the energy minimum)

24
CC(=O)[C@H]1C[C@H]([N+](=O)[O-])CCC1=O
C 0.920 3.070 -0.406
C 0.496 1.674 -0.761
O 0.869 1.107 -1.763
C -0.448 0.988 0.229
C -1.251 -0.148 -0.407
C -0.420 -1.405 -0.616
N -1.318 -2.494 -1.134
O -2.285 -2.796 -0.449
O -1.018 -3.015 -2.195
C 0.210 -1.879 0.684
C 1.130 -0.788 1.229
C 0.410 0.525 1.409
O 0.533 1.210 2.398
H 1.758 3.373 -1.025
H 0.079 3.743 -0.583
H 1.168 3.140 0.652
H -1.117 1.750 0.630
H -1.658 0.187 -1.361
H -2.086 -0.403 0.247
H 0.323 -1.262 -1.393
H -0.583 -2.101 1.399
H 0.776 -2.794 0.516
H 1.943 -0.612 0.518
H 1.570 -1.069 2.183

Frequencies (harmonic, cm-1): 23, 44, 60, 97, 136, 147, 174, 207, 240, 281, 335, 355, 424, 470, 481, 531, 577, 648, 683, 736, 745, 779, 807, 861, 919, 946, 965, 991, 1007, 1036, 1062, 1109, 1146, 1160, 1191, 1201, 1263, 1272, 1288, 1323, 1333, 1355, 1368, 1391, 1398, 1402, 1419, 1471, 1475, 1484, 1492, 1513, 1611, 1760, 1782, 3030, 3044, 3057, 3059, 3082, 3109, 3112, 3117, 3128, 3153, 3168
Zero-point energy: 120.1 kcal/mol
Entropy at 298.15 K (vibrations below 60 cm^-1 counted as 60): 468.1 J/(mol K)
Rotational constants (GHz): 1.384, 0.550, 0.460